## Calculated geometry and vibrations (isolated molecules, Å, at the energy minimum)

### C[Si](C)(CS(=O)(=O)NB(O)O)c1ncon1, C5H12BN3O5SSi

Harmonic vibrations (cm^-1): 23, 47, 52, 59, 86, 98, 103, 138, 139, 157, 181, 184, 197, 221, 259, 296, 305, 334, 344, 375, 424, 481, 500, 554, 570, 578, 626, 656, 658, 694, 704, 716, 720, 736, 777, 793, 824, 840, 850, 870, 875, 914, 976, 977, 985, 1037, 1104, 1113, 1150, 1165, 1204, 1252, 1285, 1296, 1305, 1312, 1392, 1412, 1448, 1455, 1458, 1465, 1466, 1470, 1500, 1551, 3034, 3040, 3044, 3107, 3119, 3121, 3126, 3143, 3280, 3577, 3728, 3875
Zero-point energy: 532 kJ/mol
Entropy at 298.15 K (vibrations below 60 cm^-1 counted as 60): 575.7 J/(mol K)
Rotational constants (GHz): 0.517, 0.442, 0.297

28
C[Si](C)(CS(=O)(=O)NB(O)O)c1ncon1 C5H12BN3O5SSi
C 2.440 -1.961 0.473
Si 1.425 -0.676 -0.401
C 2.117 -0.166 -2.037
C 1.217 0.771 0.801
S 0.254 2.147 0.265
O 0.786 2.591 -0.981
O 0.143 3.056 1.371
N -1.237 1.559 -0.002
B -2.331 1.497 0.950
O -2.294 2.086 2.165
O -3.420 0.788 0.536
C -0.313 -1.359 -0.625
N -1.058 -1.886 0.424
C -2.187 -2.133 -0.154
O -2.234 -1.827 -1.445
N -0.965 -1.301 -1.755
H 3.421 -1.567 0.740
H 2.590 -2.830 -0.168
H 1.942 -2.293 1.384
H 2.214 -1.033 -2.691
H 3.104 0.280 -1.910
H 1.479 0.570 -2.523
H 2.196 1.199 1.034
H 0.773 0.417 1.734
H -1.355 1.152 -0.919
H -1.497 2.620 2.274
H -4.130 0.846 1.178
H -3.079 -2.547 0.282

### C[Si](C)(CS(=O)(=O)c1ccccc1)c1cc(F)c(S(N)(=O)=O)nn1, C13H16FN3O4S2Si

Harmonic vibrations (cm^-1): 26, 30, 44, 50, 77, 79, 87, 91, 108, 135, 152, 155, 162, 167, 177, 182, 192, 203, 221, 241, 266, 277, 284, 302, 309, 330, 398, 406, 409, 422, 443, 451, 471, 480, 530, 533, 562, 565, 604, 621, 631, 647, 682, 685, 702, 708, 720, 731, 736, 766, 772, 780, 810, 821, 854, 868, 869, 905, 915, 953, 965, 1001, 1014, 1021, 1045, 1080, 1093, 1102, 1103, 1115, 1127, 1160, 1168, 1176, 1195, 1201, 1215, 1238, 1293, 1301, 1326, 1344, 1369, 1384, 1396, 1408, 1429, 1453, 1456, 1464, 1470, 1477, 1515, 1566, 1605, 1618, 1628, 1633, 3033, 3034, 3040, 3105, 3116, 3118, 3126, 3130, 3187, 3192, 3201, 3207, 3208, 3213, 3534, 3644
Zero-point energy: 760 kJ/mol
Entropy at 298.15 K (vibrations below 60 cm^-1 counted as 60): 694.2 J/(mol K)
Rotational constants (GHz): 0.357, 0.145, 0.129

40
C[Si](C)(CS(=O)(=O)c1ccccc1)c1cc(F)c(S(N)(=O)=O)nn1 C13H16FN3O4S2Si
C -0.872 -3.796 -0.611
Si -0.314 -2.115 -1.171
C 1.095 -2.193 -2.377
C -1.830 -1.219 -1.851
S -1.590 0.261 -2.789
O -2.871 0.875 -2.979
O -0.772 -0.069 -3.922
C -0.638 1.306 -1.728
C 0.661 1.642 -2.092
C 1.402 2.478 -1.261
C 0.849 2.953 -0.077
C -0.457 2.614 0.275
C -1.211 1.796 -0.555
C 0.214 -1.129 0.354
C 1.466 -0.523 0.512
C 1.656 0.231 1.639
F 2.789 0.880 1.848
C 0.610 0.323 2.555
S 0.744 1.375 3.993
N -0.550 1.037 4.901
O 1.895 0.963 4.718
O 0.591 2.702 3.499
N -0.550 -0.290 2.373
N -0.756 -1.013 1.275
H -0.044 -4.349 -0.167
H -1.657 -3.702 0.139
H -1.258 -4.379 -1.447
H 1.437 -1.201 -2.667
H 0.781 -2.701 -3.289
H 1.933 -2.748 -1.951
H -2.505 -0.980 -1.026
H -2.368 -1.867 -2.549
H 1.064 1.264 -3.021
H 2.410 2.754 -1.538
H 1.429 3.585 0.581
H -0.875 2.990 1.198
H -2.232 1.543 -0.305
H 2.244 -0.610 -0.233
H -1.425 1.190 4.420
H -0.498 0.123 5.327

### C[Si](C)(CS(=O)(=O)c1cccnn1)n1cnnn1, C8H12N6O2SSi

Harmonic vibrations (cm^-1): 32, 51, 61, 86, 91, 115, 130, 141, 156, 164, 171, 184, 196, 208, 238, 275, 295, 306, 335, 369, 380, 437, 480, 532, 567, 632, 666, 677, 698, 705, 721, 728, 749, 760, 779, 802, 820, 840, 858, 875, 884, 972, 973, 1017, 1027, 1030, 1062, 1090, 1093, 1100, 1127, 1144, 1173, 1181, 1193, 1198, 1230, 1298, 1301, 1303, 1365, 1369, 1404, 1412, 1456, 1457, 1459, 1464, 1475, 1498, 1597, 1608, 3035, 3037, 3048, 3117, 3119, 3122, 3132, 3133, 3205, 3218, 3229, 3291
Zero-point energy: 568 kJ/mol
Entropy at 298.15 K (vibrations below 60 cm^-1 counted as 60): 573.5 J/(mol K)
Rotational constants (GHz): 0.492, 0.392, 0.299

30
C[Si](C)(CS(=O)(=O)c1cccnn1)n1cnnn1 C8H12N6O2SSi
C 1.035 -2.779 -1.248
Si 1.011 -1.535 0.117
C 1.636 -2.135 1.744
C 1.952 0.018 -0.386
S 1.080 1.082 -1.490
O 1.981 2.040 -2.051
O 0.270 0.273 -2.364
C -0.044 1.934 -0.397
C -1.369 2.124 -0.774
C -2.151 2.798 0.138
C -1.542 3.214 1.320
N -0.260 3.001 1.616
N 0.495 2.347 0.740
N -0.706 -1.099 0.356
C -1.787 -1.183 -0.443
N -2.836 -0.681 0.162
N -2.383 -0.268 1.379
N -1.127 -0.506 1.510
H 0.672 -2.340 -2.176
H 0.427 -3.649 -1.000
H 2.056 -3.123 -1.418
H 1.482 -1.375 2.509
H 2.702 -2.359 1.688
H 1.112 -3.040 2.053
H 2.251 0.634 0.462
H 2.849 -0.263 -0.944
H -1.741 1.738 -1.711
H -3.200 2.981 -0.036
H -2.099 3.739 2.082
H -1.767 -1.588 -1.438

### C[Si](C)(CS(C)(=O)=O)[C@H]1[C@H](Br)CC[C@@H]1C(=O)O, C10H19BrO4SSi

Harmonic vibrations (cm^-1): 22, 30, 44, 66, 78, 94, 111, 119, 142, 148, 154, 162, 171, 183, 201, 212, 220, 231, 288, 300, 313, 338, 350, 371, 427, 488, 502, 522, 571, 604, 613, 640, 662, 687, 703, 717, 737, 752, 763, 794, 808, 825, 853, 875, 884, 913, 941, 972, 979, 985, 990, 1064, 1073, 1111, 1117, 1142, 1166, 1177, 1185, 1188, 1205, 1250, 1269, 1295, 1299, 1301, 1308, 1341, 1343, 1352, 1354, 1357, 1416, 1426, 1455, 1459, 1463, 1465, 1467, 1472, 1485, 1503, 1793, 3027, 3028, 3029, 3048, 3053, 3056, 3059, 3065, 3107, 3110, 3113, 3113, 3126, 3127, 3127, 3130, 3166, 3172, 3774
Zero-point energy: 755 kJ/mol
Entropy at 298.15 K (vibrations below 60 cm^-1 counted as 60): 625.4 J/(mol K)
Rotational constants (GHz): 0.505, 0.197, 0.167

36
C[Si](C)(CS(C)(=O)=O)[C@H]1[C@H](Br)CC[C@@H]1C(=O)O C10H19BrO4SSi
C -1.890 -1.030 -1.246
Si -1.259 -0.456 0.407
C -2.240 -1.210 1.802
C -1.411 1.430 0.623
S -1.306 2.314 -0.889
C -0.991 3.983 -0.405
O -2.586 2.265 -1.537
O -0.144 1.853 -1.605
C 0.549 -0.921 0.648
C 0.752 -2.454 0.637
Br 1.382 -3.087 2.389
C 1.800 -2.737 -0.438
C 2.645 -1.472 -0.467
C 1.568 -0.381 -0.376
C 2.114 0.971 -0.017
O 1.784 1.650 0.926
O 3.062 1.361 -0.885
H -2.928 -0.727 -1.390
H -1.310 -0.603 -2.064
H -1.843 -2.118 -1.314
H -3.298 -0.960 1.710
H -2.153 -2.297 1.808
H -1.888 -0.848 2.770
H -0.580 1.755 1.252
H -2.361 1.698 1.086
H -0.053 4.013 0.144
H -0.917 4.556 -1.326
H -1.819 4.342 0.199
H 0.829 -0.532 1.629
H -0.158 -3.030 0.490
H 2.358 -3.651 -0.250
H 1.278 -2.843 -1.393
H 3.294 -1.434 0.410
H 3.261 -1.379 -1.359
H 1.118 -0.262 -1.365
H 3.344 2.241 -0.605

### C[Si](C)(CS(C)(=O)=O)[C@H]1[C@H](C(=O)O)CC[C@H]1Br, C10H19BrO4SSi

Harmonic vibrations (cm^-1): 34, 40, 50, 76, 84, 95, 109, 120, 126, 152, 162, 171, 182, 186, 200, 212, 235, 254, 266, 299, 309, 316, 362, 394, 447, 489, 507, 522, 552, 600, 629, 635, 684, 696, 706, 722, 742, 748, 769, 797, 806, 826, 838, 856, 883, 902, 937, 973, 978, 985, 995, 1040, 1076, 1107, 1114, 1149, 1162, 1176, 1178, 1191, 1224, 1240, 1275, 1282, 1290, 1297, 1300, 1325, 1342, 1350, 1354, 1358, 1416, 1424, 1457, 1460, 1463, 1469, 1469, 1472, 1486, 1507, 1787, 2986, 3025, 3036, 3039, 3054, 3057, 3080, 3093, 3109, 3112, 3120, 3122, 3126, 3133, 3136, 3139, 3165, 3171, 3778
Zero-point energy: 756 kJ/mol
Entropy at 298.15 K (vibrations below 60 cm^-1 counted as 60): 621.3 J/(mol K)
Rotational constants (GHz): 0.481, 0.227, 0.180

36
C[Si](C)(CS(C)(=O)=O)[C@H]1[C@H](C(=O)O)CC[C@H]1Br C10H19BrO4SSi
C 0.201 0.006 3.127
Si -0.468 -0.058 1.386
C -2.237 0.505 1.321
C -0.326 -1.882 0.838
S -1.539 -2.337 -0.350
C -0.874 -3.774 -1.135
O -1.603 -1.302 -1.351
O -2.740 -2.713 0.339
C 0.746 0.867 0.273
C 0.366 1.095 -1.205
C 0.801 -0.049 -2.083
O 1.467 -1.001 -1.746
O 0.387 0.122 -3.348
C 1.053 2.428 -1.628
C 1.992 2.772 -0.473
C 1.285 2.210 0.749
Br -0.160 3.447 1.276
H 1.222 -0.375 3.182
H 0.200 1.033 3.497
H -0.417 -0.591 3.799
H -2.362 1.436 1.871
H -2.878 -0.258 1.765
H -2.573 0.654 0.296
H 0.651 -2.018 0.369
H -0.433 -2.567 1.679
H 0.064 -3.502 -1.612
H -1.610 -4.081 -1.874
H -0.734 -4.554 -0.392
H 1.630 0.213 0.265
H -0.711 1.180 -1.345
H 0.680 -0.652 -3.842
H 1.574 2.339 -2.578
H 0.297 3.202 -1.738
H 2.212 3.834 -0.394
H 2.936 2.230 -0.576
H 1.902 2.142 1.639

### C[Si](C)(CS(C)(=O)=O)[C@H]1[C@@H](Br)CC[C@H]1C(=O)O, C10H19BrO4SSi

Harmonic vibrations (cm^-1): 41, 59, 65, 67, 93, 105, 119, 135, 149, 151, 162, 172, 186, 202, 209, 220, 224, 256, 290, 318, 327, 347, 360, 375, 458, 476, 494, 527, 596, 606, 626, 658, 684, 694, 704, 738, 748, 754, 775, 810, 821, 827, 832, 866, 876, 886, 945, 970, 973, 984, 1001, 1024, 1055, 1108, 1118, 1152, 1166, 1182, 1188, 1198, 1222, 1238, 1262, 1288, 1296, 1298, 1312, 1327, 1345, 1348, 1355, 1359, 1426, 1434, 1458, 1463, 1464, 1466, 1468, 1480, 1488, 1508, 1796, 2974, 3025, 3029, 3034, 3059, 3062, 3075, 3084, 3105, 3116, 3120, 3121, 3130, 3130, 3134, 3155, 3168, 3176, 3603
Zero-point energy: 757 kJ/mol
Entropy at 298.15 K (vibrations below 60 cm^-1 counted as 60): 612.7 J/(mol K)
Rotational constants (GHz): 0.467, 0.238, 0.222

36
C[Si](C)(CS(C)(=O)=O)[C@H]1[C@@H](Br)CC[C@H]1C(=O)O C10H19BrO4SSi
C 1.560 0.519 -2.064
Si 0.026 -0.073 -1.197
C -1.203 -0.634 -2.483
C 0.341 -1.578 -0.052
S 1.938 -2.296 -0.168
C 1.828 -3.755 0.821
O 2.174 -2.695 -1.526
O 2.896 -1.430 0.479
C -0.785 1.364 -0.246
C -2.280 1.239 0.054
Br -2.750 -0.477 0.911
C -2.565 2.364 1.033
C -1.358 2.336 1.966
C -0.168 1.984 1.062
C 0.806 1.029 1.707
O 0.562 0.271 2.612
O 1.981 1.066 1.067
H 1.958 -0.275 -2.696
H 1.304 1.368 -2.702
H 2.337 0.830 -1.371
H -2.123 -1.015 -2.039
H -1.458 0.183 -3.160
H -0.757 -1.431 -3.081
H -0.364 -2.356 -0.348
H 0.168 -1.341 0.998
H 1.087 -4.422 0.390
H 2.815 -4.211 0.790
H 1.570 -3.474 1.839
H -0.742 2.159 -1.004
H -2.895 1.249 -0.840
H -3.519 2.256 1.545
H -2.585 3.296 0.460
H -1.477 1.549 2.709
H -1.208 3.278 2.489
H 0.401 2.868 0.781
H 2.483 0.253 1.263